## Reaction enthalpies from bond strengths (calculated, isolated molecules, 298.15 K, bond dissociation enthalpies in kJ/mol, machine-learned potential, ±2 kJ/mol)

C[Si](C)(C)C1C=CC1 + ClCl → Cl + C[Si](C)(C)C1(Cl)C=CC1
Broken: H-C in C[Si](C)(C)C1C=CC1 365, Cl-Cl in ClCl 242
Formed: H-Cl in Cl 431, C-Cl in C[Si](C)(C)C1(Cl)C=CC1 312
ΔH = 607 - 743 = -136 kJ/mol